Geometry and vibrations, calculated (isolated molecules, Å, at the energy minimum)

CC(=O)N[C@@H]1C[C@H](Cc2ccccc2)OC1=O, C13H15NO3

32
C13H15NO3
C 0.24 -4.66 -0.49
C -0.62 -3.48 -0.10
O -1.79 -3.39 -0.41
N 0.01 -2.51 0.62
C -0.76 -1.44 1.19
C -1.28 -0.37 0.25
C -1.40 0.82 1.20
C -1.27 2.20 0.58
C -0.05 2.38 -0.28
C -0.15 2.34 -1.67
C 0.97 2.48 -2.47
C 2.22 2.66 -1.89
C 2.33 2.71 -0.50
C 1.21 2.57 0.30
O -0.32 0.64 2.16
C 0.11 -0.64 2.13
O 1.06 -1.03 2.75
H -0.10 -5.53 0.07
H 1.30 -4.50 -0.30
H 0.09 -4.87 -1.54
H 0.91 -2.68 1.04
H -1.60 -1.84 1.78
H -2.22 -0.63 -0.23
H -0.53 -0.17 -0.51
H -2.33 0.76 1.76
H -2.17 2.37 -0.01
H -1.28 2.93 1.39
H -1.13 2.20 -2.12
H 0.87 2.45 -3.55
H 3.10 2.77 -2.51
H 3.30 2.85 -0.04
H 1.30 2.60 1.38

Frequencies (harmonic, cm-1): 21, 30, 33, 45, 74, 83, 113, 147, 158, 241, 247, 258, 337, 362, 412, 437, 469, 486, 496, 526, 574, 623, 631, 638, 648, 676, 712, 723, 770, 817, 844, 862, 899, 918, 935, 960, 990, 1008, 1014, 1018, 1032, 1045, 1051, 1062, 1068, 1098, 1115, 1174, 1182, 1202, 1210, 1219, 1228, 1243, 1260, 1288, 1330, 1334, 1352, 1365, 1382, 1401, 1412, 1415, 1479, 1480, 1489, 1494, 1504, 1535, 1544, 1633, 1655, 1745, 1842, 3014, 3042, 3054, 3060, 3072, 3096, 3141, 3152, 3157, 3168, 3183, 3191, 3200, 3209, 3610
Zero-point energy: 165.0 kcal/mol
Entropy at 298.15 K (vibrations below 60 cm^-1 counted as 60): 532.4 J/(mol K)
Rotational constants (GHz): 0.712, 0.284, 0.259

COc1cnc(NS(=O)(=O)[C@@H]2NC[C@@H]3CS[C@@H]3S2)c2oncc12, C12H14N4O4S3

37
C12H14N4O4S3
C -0.11 -3.57 -3.26
O -1.37 -2.95 -3.10
C -1.40 -1.80 -2.40
C -0.30 -1.16 -1.84
N -0.39 -0.00 -1.14
C -1.55 0.57 -0.92
N -1.62 1.75 -0.17
S -1.12 1.77 1.44
O -1.99 2.72 2.06
O -1.01 0.43 1.91
C 0.53 2.55 1.28
N 1.47 1.85 0.47
C 2.01 0.62 1.05
C 2.98 0.92 2.17
C 3.18 -0.33 3.04
S 1.83 0.18 4.17
C 2.31 1.73 3.30
S 1.14 3.02 2.91
C -2.70 -0.02 -1.46
O -3.97 0.41 -1.36
N -4.79 -0.50 -2.05
C -4.01 -1.42 -2.53
C -2.64 -1.19 -2.20
H 0.57 -2.92 -3.82
H 0.33 -3.81 -2.29
H -0.29 -4.48 -3.82
H 0.69 -1.56 -1.94
H -2.51 2.23 -0.22
H 0.27 3.50 0.80
H 1.05 1.63 -0.42
H 2.55 0.11 0.25
H 1.22 -0.05 1.41
H 3.88 1.39 1.78
H 4.14 -0.35 3.55
H 3.00 -1.28 2.54
H 3.06 2.24 3.91
H -4.44 -2.23 -3.10

Frequencies (harmonic, cm-1): 17, 22, 45, 60, 65, 98, 103, 136, 155, 180, 197, 199, 204, 236, 240, 260, 262, 298, 312, 319, 366, 369, 389, 422, 443, 499, 506, 527, 547, 559, 590, 601, 604, 610, 654, 664, 677, 688, 709, 728, 749, 781, 808, 827, 840, 864, 878, 890, 894, 900, 931, 942, 992, 1006, 1011, 1025, 1064, 1094, 1156, 1164, 1181, 1184, 1192, 1202, 1206, 1210, 1218, 1226, 1262, 1266, 1271, 1308, 1319, 1328, 1337, 1343, 1362, 1401, 1419, 1424, 1461, 1480, 1491, 1507, 1508, 1514, 1516, 1523, 1548, 1655, 1670, 3030, 3037, 3065, 3071, 3076, 3078, 3098, 3103, 3131, 3171, 3214, 3263, 3506, 3553
Zero-point energy: 172.0 kcal/mol
Entropy at 298.15 K (vibrations below 60 cm^-1 counted as 60): 620.1 J/(mol K)
Rotational constants (GHz): 0.386, 0.132, 0.109